# Computed conformers (isolated molecules, atoms numbered as in the SMILES, hydrogens last, ±0.004 eV)

## CC(=O)C[C@@H](O)[C@H](O)Cc1ccc([N+](=O)[O-])cc1

conformer,shape,energy above the lowest (eV)
1,C1-C2-C4-C5 172°; C2-C4-C5-O6 60°; C4-C5-O6-H25 -64°; C4-C5-C7-O8 -174°; C5-C7-O8-H27 44°; hydrogen bond O6-H···O3 2.04 Å; hydrogen bond O8-H···O6 2.11 Å,0.000
2,C1-C2-C4-C5 170°; C2-C4-C5-O6 60°; C4-C5-O6-H25 -63°; C4-C5-C7-O8 -171°; C5-C7-O8-H27 40°; hydrogen bond O6-H···O3 2.01 Å; hydrogen bond O8-H···O6 2.05 Å,0.008
3,C1-C2-C4-C5 94°; C2-C4-C5-O6 -69°; C4-C5-O6-H25 170°; C4-C5-C7-O8 -178°; C5-C7-O8-H27 170°; hydrogen bond O6-H···O8 2.17 Å,0.016
4,C1-C2-C4-C5 167°; C2-C4-C5-O6 64°; C4-C5-O6-H25 -63°; C4-C5-C7-O8 59°; C5-C7-O8-H27 173°; hydrogen bond O6-H···O3 2.07 Å,0.019
5,C1-C2-C4-C5 -162°; C2-C4-C5-O6 -58°; C4-C5-O6-H25 52°; C4-C5-C7-O8 -178°; C5-C7-O8-H27 39°; hydrogen bond O6-H···O3 1.98 Å; hydrogen bond O8-H···O6 2.14 Å,0.024

## CC(=O)C[C@@H](O)[C@@H](O)Cc1cccs1

conformer,shape,energy above the lowest (eV)
1,C1-C2-C4-C5 169°; C2-C4-C5-O6 62°; C4-C5-O6-H21 -60°; C4-C5-C7-O8 58°; C5-C7-O8-H23 169°; hydrogen bond O6-H···O3 2.05 Å,0.000
2,C1-C2-C4-C5 167°; C2-C4-C5-O6 59°; C4-C5-O6-H21 -57°; C4-C5-C7-O8 -63°; C5-C7-O8-H23 -49°; hydrogen bond O6-H···O3 1.98 Å; hydrogen bond O8-H···O6 2.21 Å,0.006
3,C1-C2-C4-C5 150°; C2-C4-C5-O6 -63°; C4-C5-O6-H21 105°; C4-C5-C7-O8 -84°; C5-C7-O8-H23 62°; hydrogen bond O6-H···O8 2.06 Å; hydrogen bond O8-H···O3 1.81 Å,0.067
4,C1-C2-C4-C5 166°; C2-C4-C5-O6 61°; C4-C5-O6-H21 -58°; C4-C5-C7-O8 59°; C5-C7-O8-H23 178°; hydrogen bond O6-H···O3 2.01 Å,0.091
5,C1-C2-C4-C5 -154°; C2-C4-C5-O6 -57°; C4-C5-O6-H21 43°; C4-C5-C7-O8 -39°; C5-C7-O8-H23 -57°; hydrogen bond O6-H···O3 1.92 Å,0.092